**Calculated geometry (isolated molecules, Å, at the energy minimum)**

43
C14H20ClN5O3
H 4.6167 0.4478 -1.3602
N 3.6720 -4.4533 2.2763
H 1.4519 -1.5380 -0.5465
C -4.4933 0.0320 -0.3044
C 0.0129 0.5461 -0.9185
H -0.6489 1.7408 0.5823
H 4.0395 1.2747 0.0843
N -0.9092 1.3077 -0.2873
C 3.4237 -0.7844 -0.0041
H -4.9760 -0.8020 0.2059
C 3.7719 0.5489 -0.6821
O 2.9868 -5.3905 1.5591
H -4.5997 -0.1495 -1.3779
N 2.9989 -3.6518 0.3148
C 1.4166 0.6054 -0.3508
H 2.3068 0.3835 -2.2865
H -2.3606 1.0975 -1.7133
C -3.0109 0.0727 0.0502
H -4.9556 3.4636 -0.3384
C 1.8690 -0.7796 0.1093
O -0.2428 -0.1490 -1.8899
Cl 1.2203 -1.1550 1.7378
N 4.2856 -2.2371 1.8372
N 2.5932 -4.8433 0.3657
H 4.7231 -2.2420 2.7468
H -2.5004 3.3851 -0.8010
C 4.1358 -0.9509 1.3203
H -2.5115 -0.8516 -0.2408
C 2.4818 0.9678 -1.3823
C -5.1765 1.3472 0.0541
C -2.9965 2.5655 -0.2791
H 2.4629 2.0233 -1.6462
H -2.8807 2.7460 0.7960
C 3.6651 -3.4090 1.4967
H -5.1419 1.4863 1.1389
H -2.8943 0.1830 1.1334
C -2.3198 1.2495 -0.6332
O 4.6165 -0.0332 1.9426
H 1.4778 1.2958 0.4937
H 3.6943 -1.6218 -0.6425
C -4.4821 2.5238 -0.6239
H -6.2294 1.3188 -0.2287
H -4.5928 2.4295 -1.7079
SMILES: O=C(Nc1nnon1)[C@@H]1CC[C@@H](C(=O)NC2CCCCC2)[C@@H]1Cl

19
C4H10FNO2S
C -0.6479 -1.5845 1.0821
O -0.6566 2.1835 -0.8544
H 0.9048 -0.1187 1.3943
H -0.6942 0.5686 1.0679
H -2.4299 -2.7237 0.6308
H -2.7011 -0.9869 0.7689
H 1.6941 2.2423 0.4903
C -0.0076 -0.2341 0.8026
H 0.0319 -2.3760 0.7565
H 0.9212 -0.7587 -1.0263
H -1.9226 -1.6411 -0.6663
O 0.6915 1.1499 -2.6870
F 2.9541 1.2789 -0.7559
H -0.7447 -1.6884 2.1638
C 1.8749 2.1047 -0.5740
C -2.0044 -1.7458 0.4135
S 0.4197 1.3659 -1.3076
H 2.0424 3.0569 -1.0726
N 0.2745 -0.0931 -0.6266
SMILES: CCCNS(=O)(=O)CF

49
C19H25NO3S
C -1.5459 2.3311 -0.0401
H -1.9565 -3.0256 -1.9226
H -2.3176 -1.6521 -0.8682
O -0.4419 -3.8945 2.8051
H -2.3097 6.2003 -0.3216
C 0.3756 -0.9565 -0.2839
H 2.2362 -0.0165 0.2041
H -1.0440 -0.3847 -2.7342
C 0.7282 3.3599 -1.2492
S 0.6705 -0.4165 2.4681
H 2.4638 -2.8586 -0.8879
H -3.4695 2.2255 0.8682
H -0.5346 -1.8752 -3.5235
C 1.8192 -3.7181 3.5602
C -2.7448 2.8901 0.4197
C 2.6667 -2.0742 -0.1506
C 0.9817 -2.8308 1.2673
C -2.0917 5.1438 -0.2530
H -0.8868 -1.7779 1.2998
C -0.2223 -1.8751 -1.3933
O -2.1561 0.1579 0.7012
C 0.1586 -1.5511 1.1287
H 2.5949 -4.3253 3.0945
H 1.4421 -4.1995 4.4567
C -3.0107 4.2548 0.3152
H -0.5520 0.0928 2.6568
C -1.3333 0.8605 0.1300
H 0.3695 5.2751 -2.3763
H -3.9528 4.6311 0.6888
H 0.6691 -0.6978 -3.0169
H 2.1250 -0.4937 -1.4934
C 1.8955 -0.8034 -0.4718
N -0.1697 0.3959 -0.3849
H -1.5896 -3.1094 -0.2056
C -0.6461 3.2247 -0.6061
H 0.6735 -3.5414 0.4895
O 2.3636 -2.5608 1.1469
C -0.9114 4.5840 -0.7058
H 2.2692 -2.7555 3.7974
H 1.0902 5.5278 -0.7737
H 3.7357 -1.8744 -0.1577
C -1.6016 -2.4464 -1.0698
H 1.5728 3.1142 -0.6047
H 0.4426 1.0845 -0.7854
H 0.8479 2.8592 -2.2110
C 0.6894 -3.5179 2.5971
C 0.4219 4.8975 -1.3571
H 0.4641 -2.7175 -1.5047
C -0.2789 -1.1603 -2.7422
SMILES: CC(=O)[C@@H]1OCC[C@@](NC(=O)c2cccc3c2CC3)(C(C)C)[C@@H]1S

49
C19H25NO3S
C 0.6760 0.6060 3.4366
C -1.0031 -1.4800 1.9347
H -1.7095 1.2645 -0.0161
H -3.7957 -0.6323 1.5776
H -0.4799 -2.6138 0.1729
H 0.7192 1.2734 4.2969
C -4.3724 -1.1923 -1.7732
C 2.2067 1.7047 -3.3732
H -4.9106 -1.2669 -0.8291
C -0.5078 2.3817 2.1525
H 0.2437 0.9563 -2.5449
H -1.1773 -0.8589 -1.1186
C -1.3472 -2.4507 0.8200
C 1.1723 1.4286 -2.2230
C 4.6814 -0.7136 -1.6328
H -1.8445 -1.4151 2.6274
C -0.7387 -0.0564 1.4266
C -0.5638 0.9264 2.6073
C 2.5018 -0.3752 -0.5832
O -2.4452 -1.9901 0.0291
C 4.3865 0.1657 -2.6808
C -2.1183 -0.7563 -0.5624
H 5.6430 -1.2070 -1.6074
H 0.9328 2.3111 -1.6268
H -0.1418 -1.8609 2.4726
C 3.7646 -0.9794 -0.6167
H 1.5845 0.7545 2.8526
H -1.4264 2.7069 1.6656
H -0.3510 3.0294 3.0142
H 1.8787 1.3692 -4.3549
H 5.1054 0.3553 -3.4656
H 4.0122 -1.6718 0.1753
H -1.4470 0.8031 3.2369
C -1.9264 0.3286 0.5023
H 2.5433 2.7373 -3.4396
O 1.8150 -1.6288 1.3167
O -2.9452 0.6703 -2.2311
N 0.4258 0.0134 0.5362
H 0.6830 -0.4175 3.8035
S -3.4910 0.6541 1.3685
H 0.4033 0.7636 -0.1334
H -5.0057 -0.7619 -2.5419
C 1.5630 -0.7327 0.5272
H 0.3279 2.5474 1.4689
C -3.1606 -0.3340 -1.5873
C 2.2252 0.5005 -1.6260
H -4.0677 -2.2033 -2.0415
H -1.6554 -3.4094 1.2293
C 3.1371 0.7562 -2.6416
SMILES: CC(=O)[C@@H]1OCC[C@](NC(=O)c2cccc3c2CC3)(C(C)C)[C@@H]1S

14
C4H6F2O2
C 0.1093 0.2539 -0.0828
H -0.3301 -1.3061 1.3801
H 0.0222 3.1724 1.2544
H -1.2165 2.4873 0.1768
H 0.6391 0.4605 -1.0066
O -1.1943 -0.2918 -0.2848
C -0.1582 2.4830 0.4372
O 0.2374 1.1945 0.8940
H 0.4338 2.7819 -0.4304
F 0.6566 -1.9180 -1.7160
C 0.2437 -2.2938 -0.4836
C -0.1881 -1.1061 0.3248
F 1.2933 -2.8859 0.1410
H -0.5484 -3.0318 -0.6042
SMILES: CO[C@@H]1O[C@H]1C(F)F